# Isomers (calculated, isolated molecules, 298.15 K)

## C10H17N (±0.2 kcal/mol)

isomer: ΔH relative to the lowest isomer listed (kcal/mol)
C1C[C@@H]2CC[C@H]3CC[C@@]23CN1: 0.0
C1C[C@@H]2CC[C@@H]3CC[C@]23CN1: 1.4
C1C[C@@H]2CC[C@@H]3CC[C@@]23CN1: 24.4
C1C[C@@H]2CC[C@H]3CC[C@]23CN1: 51.8

## C14H13FN2 (±0.3 kcal/mol)

Nc1ccc(C/N=C\c2ccc(F)cc2)cc1: 5.3
Nc1ccc(C/N=C/c2ccc(F)cc2)cc1: 0.0

## C12H21N3O2Si (±0.8 kcal/mol)

CO[C@@H]1Cc2c(cncc2[Si](C)(C)CO)NCN1: 10.3
C[C@@H](c1ncon1)[C@]1(C=O)CCCN1[Si](C)(C)C: 0.0

## C5H10OS2 (±0.18 kcal/mol)

CS/C=C(\O)CSC: 0.0
CS/C=C(/O)CSC: 1.4

## C4H7ClFNO (±0.4 kcal/mol)

NC(=O)C[C@@H](F)CCl: 0.0
CC(=O)N[C@@H](Cl)CF: 5.5

## C6H8O5 (±0.2 kcal/mol)

COC(=O)[C@@H]1C[C@H](O)C(=O)O1: 1.4
COC(=O)[C@@H]1C[C@@H](O)C(=O)O1: 0.0